Conformers, calculated (gas phase, atoms numbered as in the SMILES, hydrogens last, ±0.004 eV)

N[C@@]12CC[C@@H]1C[C@@H]2/C=N\O:

| conformer | shape | relative energy (eV) |
| --- | --- | --- |
| 1 | H11-N1-C2-C3 80°; C6-C7-C8-N9 -171°; C8-N9-O10-H22 -179° | 0.000 |
| 2 | H11-N1-C2-C3 -47°; C6-C7-C8-N9 63°; C8-N9-O10-H22 180° | 0.013 |
| 3 | H11-N1-C2-C3 -179°; C6-C7-C8-N9 68°; C8-N9-O10-H22 180° | 0.060 |
| 4 | H11-N1-C2-C3 -54°; C6-C7-C8-N9 176°; C8-N9-O10-H22 -179° | 0.080 |

N[C@@]12CC[C@@H]1C[C@H]2/C=N\O:

| conformer | shape | relative energy (eV) |
| --- | --- | --- |
| 1 | H11-N1-C2-C3 78°; C6-C7-C8-N9 177°; C8-N9-O10-H22 177° | 0.000 |
| 2 | H11-N1-C2-C3 -164°; C6-C7-C8-N9 49°; C8-N9-O10-H22 -177°; hydrogen bond N1-H···O10 2.27 Å | 0.053 |
| 3 | H11-N1-C2-C3 -47°; C6-C7-C8-N9 -62°; C8-N9-O10-H22 -179° | 0.054 |
| 4 | H11-N1-C2-C3 -51°; C6-C7-C8-N9 -77°; C8-N9-O10-H22 -179° | 0.116 |
| 5 | H11-N1-C2-C3 -172°; C6-C7-C8-N9 -66°; C8-N9-O10-H22 -179° | 0.126 |

N[C@@]12CC[C@H]1C[C@@H]2/C=N/O:

| conformer | shape | relative energy (eV) |
| --- | --- | --- |
| 1 | H11-N1-C2-C3 -17°; C6-C7-C8-N9 -113°; C8-N9-O10-H22 179° | 0.000 |
| 2 | H11-N1-C2-C3 70°; C6-C7-C8-N9 133°; C8-N9-O10-H22 180° | 0.002 |
| 3 | H11-N1-C2-C3 -11°; C6-C7-C8-N9 132°; C8-N9-O10-H22 180° | 0.010 |
| 4 | H11-N1-C2-C3 -151°; C6-C7-C8-N9 -110°; C8-N9-O10-H22 179° | 0.013 |

N[C@@]12CC[C@@H]1CCC[C@H]2S:

| conformer | shape | relative energy (eV) |
| --- | --- | --- |
| 1 | H11-N1-C2-C3 63°; C8-C9-S10-H25 53°; N1 on C2 axial; C3 on C2 axial; C4 on C5 axial; S10 on C9 equatorial | 0.000 |
| 2 | H11-N1-C2-C3 76°; C8-C9-S10-H25 -60°; N1 on C2 axial; C3 on C2 axial; C4 on C5 axial; S10 on C9 equatorial | 0.088 |
| 3 | H11-N1-C2-C3 63°; C8-C9-S10-H25 -76°; N1 on C2 axial; C3 on C2 axial; C4 on C5 axial; S10 on C9 equatorial | 0.101 |
| 4 | H11-N1-C2-C3 72°; C8-C9-S10-H25 -160° | 0.173 |
| 5 | H11-N1-C2-C3 -162°; C8-C9-S10-H25 -39° | 0.182 |

N[C@@]12CC[C@H]1CCC[C@H]2S:

| conformer | shape | relative energy (eV) |
| --- | --- | --- |
| 1 | H11-N1-C2-C3 70°; C8-C9-S10-H25 54°; N1 on C2 axial; C3 on C2 equatorial; C4 on C5 equatorial; S10 on C9 equatorial | 0.000 |
| 2 | H11-N1-C2-C3 -175°; C8-C9-S10-H25 -63°; N1 on C2 axial; C3 on C2 equatorial; C4 on C5 equatorial; S10 on C9 equatorial | 0.031 |
| 3 | H11-N1-C2-C3 84°; C8-C9-S10-H25 -35°; N1 on C2 axial; C3 on C2 equatorial; C4 on C5 equatorial; S10 on C9 equatorial | 0.073 |
| 4 | H11-N1-C2-C3 71°; C8-C9-S10-H25 58° | 0.226 |
| 5 | H11-N1-C2-C3 -178°; C8-C9-S10-H25 -69° | 0.230 |

N[C@@]12CCC[C@@]1(/N=N/c1ccccc1)CS[C@@H]2C(=O)[C@H]1CSCS1:

| conformer | shape | relative energy (eV) |
| --- | --- | --- |
| 1 | H25-N1-C2-C3 55°; C5-C6-N7-N8 67°; N7-N8-C9-C10 -166°; S16-C17-C18-O19 178°; C17-C18-C20-C21 69° | 0.000 |
| 2 | H25-N1-C2-C3 56°; C5-C6-N7-N8 88°; N7-N8-C9-C10 21°; S16-C17-C18-O19 170°; C17-C18-C20-C21 77° | 0.004 |
| 3 | H25-N1-C2-C3 58°; C5-C6-N7-N8 71°; N7-N8-C9-C10 -25°; S16-C17-C18-O19 -7°; C17-C18-C20-C21 151° | 0.047 |
| 4 | H25-N1-C2-C3 172°; C5-C6-N7-N8 108°; N7-N8-C9-C10 -154°; S16-C17-C18-O19 175°; C17-C18-C20-C21 79° | 0.072 |
| 5 | H25-N1-C2-C3 -53°; C5-C6-N7-N8 88°; N7-N8-C9-C10 162°; S16-C17-C18-O19 -13°; C17-C18-C20-C21 157° | 0.147 |